Computed electron affinities of radicals (gas phase, 298.15 K, ±0.4 kcal/mol)

radical: anion, electron affinity (kcal/mol)
- O=C[CH]C(=O)[SiH3]: O=C[CH-]C(=O)[SiH3], 74.9
- [C]#CCC(=O)O: [C-]#CCC(=O)O, 87.0
- C#C[CH]C(=O)O: C#C[CH-]C(=O)O, 49.0
- C#CCC([O])=O: C#CCC(=O)[O-], 83.7